**Calculated bonds broken and formed (isolated molecules, 298.15 K, bond dissociation enthalpies in kJ/mol, ±3 kJ/mol)**

COC(=O)N1CCN(OC(C)=O)CC1 + ClCl → COC(=O)N1CCN(Cl)CC1 + CC(=O)OCl
Broken: N-O in COC(=O)N1CCN(OC(C)=O)CC1 229, Cl-Cl in ClCl 242
Formed: N-Cl in COC(=O)N1CCN(Cl)CC1 246, O-Cl in CC(=O)OCl 197
ΔH = 471 - 443 = 28 kJ/mol